Bond lengths and angles, computed (gas phase, atoms numbered as in the SMILES, hydrogens last)

O=CCOC(=O)OCCl:

bond	length (Å)
O1=C2	1.201
C2-C3	1.510
C3-O4	1.415
O4-C5	1.333
C5=O6	1.197
C5-O7	1.342
O7-C8	1.405
C8-Cl9	1.775

angle	value (degrees)
O1-C2-C3	123.7
C2-C3-O4	111.9
C3-O4-C5	113.5
O4-C5-O6	126.4
O4-C5-O7	107.3
O6-C5-O7	126.3
C5-O7-C8	114.5
O7-C8-Cl9	111.1

Cc1ccc(CSCN)cc1:

bond	length (Å)
C1-C2	1.502
C2:C3	1.398
C3:C4	1.386
C4:C5	1.397
C5-C6	1.502
C6-S7	1.815
S7-C8	1.824
C8-N9	1.441
C5:C10	1.391
C10:C11	1.393
C11:C2	1.390

angle	value (degrees)
C1-C2-C3	120.7
C1-C2-C11	121.3
C3-C2-C11	118.1
C2-C3-C4	121.2
C3-C4-C5	120.6
C4-C5-C6	121.0
C4-C5-C10	118.4
C6-C5-C10	120.6
C5-C6-S7	113.7
C6-S7-C8	99.6
S7-C8-N9	117.3
C5-C10-C11	120.9
C10-C11-C2	120.9

CC(=O)NCC(=C=O)c1cccs1:

bond	length (Å)
C1-C2	1.507
C2=O3	1.219
C2-N4	1.362
N4-C5	1.448
C5-C6	1.512
C6=C7	1.322
C7=O8	1.162
C6-C9	1.461
C9:C10	1.371
C10:C11	1.424
C11:C12	1.363
C12:S13	1.716
S13:C9	1.726

angle	value (degrees)
C1-C2-O3	122.2
C1-C2-N4	115.1
O3-C2-N4	122.6
C2-N4-C5	122.4
N4-C5-C6	112.4
C5-C6-C7	117.7
C5-C6-C9	120.6
C7-C6-C9	121.8
C6-C7-O8	178.7
C6-C9-C10	126.6
C6-C9-S13	122.3
C10-C9-S13	111.0
C9-C10-C11	112.4
C10-C11-C12	113.0